Calculated positions (pm), relaxed molecules. Atoms in no particular order

| atom | x (pm) | y (pm) | z (pm) |
| --- | --- | --- | --- |
| C1 | -74.2 | -190.2 | -166.8 |
| H2 | -121.2 | 70.5 | 121.9 |
| O3 | -41.7 | 97.6 | -74.4 |
| H4 | -113.4 | -119.0 | -239.4 |
| C5 | 81.2 | 158.0 | 131.3 |
| O6 | 53.1 | 182.4 | 260.7 |
| O7 | 182.2 | 192.7 | 76.8 |
| O8 | -75.3 | -134.0 | -36.1 |
| H9 | 129.2 | 229.7 | 296.8 |
| H10 | 27.2 | -219.2 | -195.4 |
| H11 | 111.6 | -43.9 | -51.8 |
| C12 | 7.3 | -26.0 | -27.1 |
| C13 | -28.5 | 79.6 | 67.1 |
| H14 | -137.5 | -278.1 | -163.5 |

Bonds of each atom but hydrogen, with their lengths:
C1: H4 109.0, O8 142.3, H10 109.3, H14 108.4
O3: C12 141.1, C13 143.2
C5: O6 134.6, O7 119.9, C13 149.3
O6: C5 134.6, H9 96.6
O7: C5 119.9
O8: C1 142.3, C12 136.3
C12: O3 141.1, O8 136.3, H11 108.7, C13 146.0
C13: H2 108.1, O3 143.2, C5 149.3, C12 146.0

Double bond: C5=O7

SMILES: CO[C@H]1O[C@@H]1C(=O)O

Atoms in the order of the SMILES: C1, O8, C12, O3, C13, C5, O7, O6

| atom | x (pm) | y (pm) | z (pm) |
| --- | --- | --- | --- |
| H1 | -143.2 | -95.6 | 403.5 |
| H2 | -129.7 | -227.5 | 287.1 |
| H3 | 195.8 | -82.2 | -178.0 |
| H4 | -88.8 | 29.2 | -120.8 |
| C5 | -84.8 | -133.5 | 319.4 |
| H6 | 40.0 | 149.3 | -304.2 |
| C7 | 119.9 | 79.2 | -284.9 |
| C8 | -253.6 | 23.5 | 118.7 |
| H9 | 126.8 | -95.8 | 61.4 |
| H10 | 27.5 | -255.7 | -96.3 |
| H11 | -255.5 | 100.5 | 41.6 |
| H12 | 316.0 | 192.0 | -504.0 |
| O13 | 340.5 | 21.5 | -357.7 |
| H14 | 100.4 | 132.0 | 272.9 |
| C15 | -36.3 | -176.8 | -59.2 |
| C16 | 21.5 | -79.9 | 40.3 |
| C17 | 241.9 | 90.8 | -366.2 |
| Si18 | -80.0 | -9.8 | 179.7 |
| C19 | -4.5 | -36.5 | -103.8 |
| H20 | -140.8 | -202.9 | -51.2 |
| C21 | 110.9 | -15.7 | -191.0 |
| H22 | 15.7 | -155.4 | 355.9 |
| H23 | 3.7 | 222.2 | 156.5 |
| H24 | -315.8 | 58.3 | 201.2 |
| C25 | -1.4 | 149.3 | 237.5 |
| H26 | -57.9 | 193.9 | 319.5 |
| H27 | -300.5 | -66.2 | 78.1 |
| O28 | 232.4 | 191.5 | -455.8 |

Bonds of each atom but hydrogen, with their lengths:
C5: H1 109.2, H2 109.1, Si18 186.7, H22 109.1
C7: H6 108.0, C17 147.1, C21 133.8
C8: H11 109.0, Si18 187.0, H24 109.0, H27 109.1
O13: C17 120.8
C15: H10 108.0, C16 150.4, C19 150.6, H20 108.0
C16: H9 108.6, C15 150.4, Si18 186.1, C19 152.7
C17: C7 147.1, O13 120.8, O28 135.1
Si18: C5 186.7, C8 187.0, C16 186.1, C25 186.6
C19: H4 108.2, C15 150.6, C16 152.7, C21 146.1
C21: H3 108.6, C7 133.8, C19 146.1
C25: H14 109.2, Si18 186.6, H23 109.1, H26 109.1
O28: H12 96.5, C17 135.1

Double bonds: C7=C21, O13=C17

SMILES: C[Si](C)(C)[C@H]1C[C@@H]1/C=C/C(=O)O

Atoms in the order of the SMILES: C5, Si18, C25, C8, C16, C15, C19, C21, C7, C17, O13, O28

| atom | x (pm) | y (pm) | z (pm) |
| --- | --- | --- | --- |
| C1 | 78.2 | 0.3 | -72.0 |
| H2 | -252.5 | 165.1 | -78.4 |
| C3 | 147.0 | -54.6 | 28.2 |
| O4 | -147.7 | -78.3 | 27.4 |
| H5 | 20.4 | -68.5 | 202.8 |
| C6 | 96.0 | -125.7 | 149.8 |
| H7 | -97.4 | 222.4 | -145.4 |
| F8 | 203.8 | -145.5 | 234.9 |
| H9 | 255.3 | -50.2 | 23.0 |
| H10 | 127.7 | 46.7 | -156.1 |
| S11 | -96.5 | -5.3 | -85.0 |
| C12 | -144.4 | 163.6 | -67.0 |
| H13 | 54.4 | -223.0 | 124.5 |
| O14 | -128.8 | -45.7 | -218.5 |
| H15 | -115.7 | 198.8 | 31.8 |

Bonds of each atom but hydrogen, with their lengths:
C1: C3 133.4, H10 108.1, S11 175.3
C3: C1 133.4, C6 149.8, H9 108.5
O4: S11 143.5
C6: C3 149.8, H5 108.6, F8 138.8, H13 108.8
F8: C6 138.8
S11: C1 175.3, O4 143.5, C12 176.5, O14 143.2
C12: H2 108.7, H7 108.7, S11 176.5, H15 108.7
O14: S11 143.2

Double bonds: C1=C3, O4=S11, S11=O14

SMILES: CS(=O)(=O)/C=C\CF

Atoms in the order of the SMILES: C12, S11, O4, O14, C1, C3, C6, F8

| atom | x (pm) | y (pm) | z (pm) |
| --- | --- | --- | --- |
| H1 | -108.5 | 43.6 | 86.7 |
| H2 | 46.1 | 278.5 | -37.9 |
| C3 | -23.3 | -205.8 | -148.4 |
| O4 | -20.0 | -178.6 | 91.4 |
| H5 | 58.3 | -273.1 | -176.4 |
| S6 | -118.5 | 56.5 | -154.0 |
| H7 | 243.9 | 165.3 | 63.8 |
| C8 | -58.0 | -238.7 | -6.0 |
| C9 | 65.6 | 234.0 | 177.5 |
| H10 | 3.0 | 194.6 | 256.4 |
| H11 | -148.9 | -365.0 | 96.8 |
| C12 | -99.9 | 123.7 | 13.5 |
| C13 | 18.8 | -61.2 | -167.6 |
| H14 | 96.0 | -32.8 | -96.6 |
| C15 | 26.2 | 202.1 | 35.9 |
| O16 | -135.0 | -348.7 | 2.5 |
| H17 | 108.7 | 330.8 | 197.5 |
| H18 | 59.4 | -48.7 | -267.9 |
| C19 | 145.9 | 135.2 | 97.7 |
| H20 | -108.2 | -231.0 | -211.8 |
| H21 | 135.8 | 30.9 | 124.0 |
| H22 | -187.3 | 188.4 | 23.5 |

Bonds of each atom but hydrogen, with their lengths:
C3: H5 109.4, C8 150.2, C13 151.8, H20 108.9
O4: C8 120.6
S6: C12 181.4, C13 181.4
C8: C3 150.2, O4 120.6, O16 134.5
C9: H10 108.1, C15 150.4, H17 107.8, C19 150.3
C12: H1 108.8, S6 181.4, C15 150.2, H22 109.2
C13: C3 151.8, S6 181.4, H14 108.7, H18 108.9
C15: H2 108.1, C9 150.4, C12 150.2, C19 150.4
O16: C8 134.5, H11 96.7
C19: H7 108.0, C9 150.3, C15 150.4, H21 108.0

Double bond: O4=C8

SMILES: O=C(O)CCSCC1CC1

Atoms in the order of the SMILES: O4, C8, O16, C3, C13, S6, C12, C15, C9, C19